**Conformers (calculated, gas phase, atoms numbered as in the SMILES, hydrogens last, ±0.4 kJ/mol)**

CO[C@]12CCCC[C@H](CN)[C@@H]1C2

conformer: shape, relative energy (kJ/mol)
- 1: C1-O2-C3-C4 -81°; C7-C8-C9-N10 170°; C8-C9-N10-H27 54°, 0.0
- 2: C1-O2-C3-C4 -82°; C7-C8-C9-N10 168°; C8-C9-N10-H27 178°, 0.9
- 3: C1-O2-C3-C4 -81°; C7-C8-C9-N10 63°; C8-C9-N10-H27 69°, 3.1

CO[C@]12CCCC[C@@H](CN)[C@H]1C2

- 1: C1-O2-C3-C4 71°; C7-C8-C9-N10 -63°; C8-C9-N10-H27 -72°, 0.0
- 2: C1-O2-C3-C4 72°; C7-C8-C9-N10 64°; C8-C9-N10-H27 53°, 0.3
- 3: C1-O2-C3-C4 -76°; C7-C8-C9-N10 -64°; C8-C9-N10-H27 170°, 0.4
- 4: C1-O2-C3-C4 72°; C7-C8-C9-N10 -63°; C8-C9-N10-H27 -55°, 1.0
- 5: C1-O2-C3-C4 -76°; C7-C8-C9-N10 -63°; C8-C9-N10-H27 63°, 1.5

CO[C@]12CCCC[C@@H](Oc3ncsn3)[C@H]1CCCO2

- 1: C1-O2-C3-C4 -54°; C7-C8-O9-C10 -76°; C8-O9-C10-N11 177°, 0.0
- 2: C1-O2-C3-C4 -54°; C7-C8-O9-C10 -75°; C8-O9-C10-N11 -9°, 5.7
- 3: C1-O2-C3-C4 -68°; C7-C8-O9-C10 -156°; C8-O9-C10-N11 -177°; O2 on C3 equatorial; C4 on C3 axial; C8 on C15 equatorial, 6.5
- 4: C1-O2-C3-C4 -176°; C7-C8-O9-C10 -158°; C8-O9-C10-N11 7°; O2 on C3 equatorial; C4 on C3 axial; C8 on C15 equatorial, 7.6
- 5: C1-O2-C3-C4 -59°; C7-C8-O9-C10 -76°; C8-O9-C10-N11 -1°; O2 on C3 axial; C4 on C3 equatorial; C8 on C15 axial, 11.0

CO[C@]12CCCC[C@@H](Oc3ncsn3)[C@@H]1CCCO2

- 1: C1-O2-C3-C4 -58°; C7-C8-O9-C10 -80°; C8-O9-C10-N11 -179°; O2 on C3 axial; C4 on C3 equatorial; C8 on C15 equatorial, 0.0
- 2: C1-O2-C3-C4 -55°; C7-C8-O9-C10 -86°; C8-O9-C10-N11 -178°; O2 on C3 axial; C4 on C3 equatorial; C8 on C15 equatorial, 4.0
- 3: C1-O2-C3-C4 -57°; C7-C8-O9-C10 -81°; C8-O9-C10-N11 -2°; O2 on C3 axial; C4 on C3 equatorial; C8 on C15 equatorial, 9.4
- 4: C1-O2-C3-C4 -55°; C7-C8-O9-C10 -83°; C8-O9-C10-N11 -3°; O2 on C3 axial; C4 on C3 equatorial; C8 on C15 equatorial, 9.7
- 5: C1-O2-C3-C4 -58°; C7-C8-O9-C10 61°; C8-O9-C10-N11 6°; O2 on C3 axial; C4 on C3 equatorial; C8 on C15 equatorial, 14.3

CO[C@]12CCCC[C@@]1(CN)C2

- 1: C1-O2-C3-C4 -70°; C7-C8-C9-N10 -68°; C8-C9-N10-H25 -71°, 0.0
- 2: C1-O2-C3-C4 -72°; C7-C8-C9-N10 -74°; C8-C9-N10-H25 -57°, 3.1
- 3: C1-O2-C3-C4 -69°; C7-C8-C9-N10 63°; C8-C9-N10-H25 -60°, 8.8
- 4: C1-O2-C3-C4 -69°; C7-C8-C9-N10 60°; C8-C9-N10-H25 -178°, 8.8
- 5: C1-O2-C3-C4 71°; C7-C8-C9-N10 67°; C8-C9-N10-H25 -60°, 9.2

CO[C@]12CCCC[C@]1(O)[C@H]([C@@H](C)n1ncnn1)CSCC2

- 1: C1-O2-C3-C4 -54°; C7-C8-O9-H33 -167°; C8-C10-C11-C12 165°; C10-C11-N13-N14 105°, 0.0
- 2: C1-O2-C3-C4 -55°; C7-C8-O9-H33 -50°; C8-C10-C11-C12 54°; C10-C11-N13-N14 -49°; O2 on C3 axial; C21 on C3 equatorial; O9 on C8 axial; C10 on C8 equatorial, 6.1
- 3: C1-O2-C3-C4 -59°; C7-C8-O9-H33 -55°; C8-C10-C11-C12 100°; C10-C11-N13-N14 116°; O2 on C3 axial; C21 on C3 equatorial; O9 on C8 axial; C10 on C8 equatorial, 13.0
- 4: C1-O2-C3-C4 -51°; C7-C8-O9-H33 -176°; C8-C10-C11-C12 156°; C10-C11-N13-N14 -53°; O2 on C3 axial; C21 on C3 equatorial; O9 on C8 axial; C10 on C8 equatorial, 13.9
- 5: C1-O2-C3-C4 -68°; C7-C8-O9-H33 43°; C8-C10-C11-C12 57°; C10-C11-N13-N14 -59°; O2 on C3 axial; C21 on C3 equatorial; O9 on C8 axial; C10 on C8 equatorial, 18.5